# Enthalpies of homolysis of C=CNCC(=O)O (calculated, isolated molecules, 298.15 K, some bonds left out, from a machine-learned potential, ±0.019 eV)

bond: radicals formed; enthalpy of homolysis (eV)
C-H: [CH]=CNCC(=O)O + [H]; 4.897
C-O: C=CNC[C]=O + [OH]; 4.772
C-H: C=[C]NCC(=O)O + [H]; 4.706
C-N: [CH]=C + [NH]CC(=O)O; 4.353
N-H: C=C[N]CC(=O)O + [H]; 3.865
C-C: [CH2]NC=C + O=[C]O; 3.652
C-H: C=CN[CH]C(=O)O + [H]; 3.441
C-N: C=C[NH] + [CH2]C(=O)O; 2.968